**Computed enthalpies of isomers (gas phase, 298.15 K, from a machine-learned potential, ±0.3 kcal/mol)**

C6H14N2

isomer	relative enthalpy (kcal/mol)
C/N=C(\N)CC(C)C	0.0
CCC/C(CN)=N\C	13.6
C=C(C)C(CN)CN	15.5
NCC(CN)C1CC1	24.5
NCCNCC1CC1	30.1
C=CCNCN(C)C	33.1

C6H8O3

isomer	relative enthalpy (kcal/mol)
C=COC/C=C/C(=O)O	0.0
C=COC/C=C\C(=O)O	0.6